Bond dissociation enthalpies of C1COC2CCCC2C1 (calculated, isolated molecules, 298.15 K, machine-learned potential, ±0.5 kcal/mol)

bond: radicals formed; bond dissociation enthalpy (kcal/mol)
C-H: [CH]1COC2CCCC2C1 + hydrogen atom, [H]; 99.7
C-H: [CH]1CCC2CCCOC12 + hydrogen atom, [H]; 98.8
C-H: [CH]1CCOC2CCCC12 + hydrogen atom, [H]; 98.3
C-H: [CH]1CC2CCCOC2C1 + hydrogen atom, [H]; 96.5
C-H: [CH]1CCC2OCCCC12 + hydrogen atom, [H]; 96.5
C-H: C1COC2CCC[C]2C1 + hydrogen atom, [H]; 96.2
C-H: [CH]1CCC2CCCC2O1 + hydrogen atom, [H]; 96.2
C-H: C1CO[C]2CCCC2C1 + hydrogen atom, [H]; 94.9